One bond to hydrogen stretched or pressed: calculated positions (bohr) and forces (hartree/bohr, ±0.00018); atoms in the order of the SMILES, hydrogens last

molecule,bond,relaxed length (bohr),length (bohr),"force on H, away from its neighbour (hartree/bohr)",energy above the relaxed shape (hartree)
C(=C\C1CC1)/CC1CC1,C2–H11,2.054,1.891,0.0729,0.0055
NC(=O)CC#CCl,C4–H11,2.058,2.472,-0.0766,0.0194
C#CCC1=C[C@H](C2CC2)C1,C3–H12,2.066,1.901,0.0701,0.0053
C=CO[C@H](/C=C/B(O)O)CF,C6–H17,2.049,2.664,-0.0917,0.0380
O=C(CO)[C@H](O)Br,C3–H8,2.064,2.271,-0.0503,0.0058
CN(C)CCCCl,C1–H10,2.081,2.497,-0.0688,0.0177

# C(=C\C1CC1)/CC1CC1

C1: at (0.518, -0.927, 0.776); force (0.0018, -0.0004, -0.0019)
C2: at (-0.928, -2.948, 0.348); force (0.0538, 0.0123, -0.0418)
C3: at (-0.580, -4.798, -1.722); force (0.0014, 0.0001, -0.0011)
C4: at (0.851, -4.143, -4.078); force (0.0001, -0.0004, 0.0001)
C5: at (-1.975, -4.431, -4.182); force (-0.0002, -0.0007, -0.0001)
C6: at (0.052, 0.955, 2.835); force (0.0002, 0.0003, 0.0003)
C7: at (-0.402, 3.578, 1.809); force (0.0001, -0.0002, 0.0003)
C8: at (1.829, 5.206, 1.159); force (0.0004, 0.0001, -0.0003)
C9: at (0.210, 5.832, 3.414); force (-0.0004, 0.0005, 0.0001)
H10: at (2.127, -0.564, -0.445); force (0.0000, 0.0004, 0.0001)
H11: at (-2.395, -3.266, 1.498); force (-0.0565, -0.0125, 0.0443)
H12: at (-0.434, -6.746, -1.110); force (-0.0001, 0.0001, -0.0001)
H13: at (1.991, -5.602, -4.933); force (-0.0001, 0.0002, 0.0000)
H14: at (1.605, -2.256, -4.245); force (0.0000, -0.0001, 0.0001)
H15: at (-3.078, -2.725, -4.362); force (-0.0002, 0.0004, -0.0001)
H16: at (-2.750, -6.077, -5.106); force (0.0002, 0.0004, 0.0001)
H17: at (-1.555, 0.350, 3.980); force (-0.0001, 0.0001, 0.0001)
H18: at (1.694, 1.037, 4.092); force (-0.0003, -0.0002, -0.0002)
H19: at (-2.027, 3.751, 0.582); force (-0.0003, 0.0000, -0.0002)
H20: at (3.685, 4.434, 1.516); force (-0.0001, 0.0000, 0.0000)
H21: at (1.706, 6.424, -0.472); force (0.0000, -0.0002, 0.0001)
H22: at (0.989, 5.477, 5.266); force (0.0001, 0.0000, 0.0001)
H23: at (-1.003, 7.468, 3.292); force (0.0001, -0.0002, 0.0000)

# NC(=O)CC#CCl

N1: at (-0.841, 1.518, 2.450); force (-0.0007, -0.0007, -0.0007)
C2: at (1.222, 1.920, 1.002); force (0.0052, -0.0019, 0.0001)
O3: at (2.766, 3.566, 1.412); force (-0.0011, 0.0006, 0.0001)
C4: at (1.564, 0.158, -1.261); force (0.0572, -0.0302, 0.0074)
C5: at (-0.376, -1.770, -1.603); force (0.0049, 0.0012, 0.0008)
C6: at (-2.005, -3.346, -1.831); force (-0.0010, -0.0009, -0.0001)
Cl7: at (-4.201, -5.501, -2.171); force (0.0002, 0.0003, 0.0000)
H8: at (-1.131, 2.660, 3.934); force (0.0001, 0.0001, 0.0000)
H9: at (-2.087, 0.153, 2.032); force (0.0002, 0.0002, 0.0002)
H10: at (1.678, 1.364, -2.925); force (0.0036, -0.0017, 0.0001)
H11: at (3.784, -0.897, -0.999); force (-0.0687, 0.0330, -0.0081)

# C#CCC1=C[C@H](C2CC2)C1

C1: at (7.052, 0.879, -2.084); force (-0.0011, -0.0005, -0.0005)
C2: at (5.168, -0.069, -2.948); force (0.0018, 0.0022, 0.0013)
C3: at (2.858, -1.233, -3.925); force (-0.0149, 0.0608, 0.0209)
C4: at (0.841, -1.378, -1.952); force (-0.0011, 0.0015, -0.0001)
C5: at (-1.586, -0.663, -1.854); force (0.0007, 0.0000, 0.0003)
C6: at (-1.986, -1.667, 0.804); force (-0.0002, -0.0004, -0.0002)
C7: at (-2.675, 0.190, 2.842); force (0.0002, -0.0005, -0.0001)
C8: at (-1.748, 2.867, 2.701); force (0.0001, -0.0003, -0.0004)
C9: at (-4.506, 2.287, 2.302); force (-0.0003, 0.0004, -0.0005)
C10: at (0.863, -2.468, 0.687); force (0.0002, -0.0004, 0.0004)
H11: at (8.715, 1.717, -1.341); force (0.0001, 0.0000, 0.0000)
H12: at (3.275, -2.982, -4.543); force (0.0152, -0.0646, -0.0227)
H13: at (2.169, -0.161, -5.545); force (-0.0004, 0.0011, 0.0005)
H14: at (-2.820, 0.273, -3.188); force (-0.0002, 0.0001, -0.0001)
H15: at (-3.258, -3.291, 0.874); force (0.0000, 0.0001, 0.0001)
H16: at (-2.774, -0.622, 4.717); force (0.0000, 0.0001, 0.0002)
H17: at (-0.650, 3.391, 1.062); force (0.0000, 0.0001, 0.0001)
H18: at (-1.207, 3.786, 4.438); force (0.0000, 0.0002, 0.0003)
H19: at (-5.824, 2.827, 3.761); force (-0.0002, 0.0000, 0.0002)
H20: at (-5.228, 2.437, 0.398); force (0.0001, 0.0000, 0.0002)
H21: at (2.059, -1.466, 2.031); force (0.0000, 0.0001, 0.0000)
H22: at (1.225, -4.494, 0.815); force (-0.0002, 0.0002, 0.0001)

# C=CO[C@H](/C=C/B(O)O)CF

C1: at (4.922, 0.899, -1.261); force (-0.0001, -0.0003, -0.0001)
C2: at (4.576, -0.928, 0.436); force (0.0001, -0.0001, -0.0006)
O3: at (2.539, -2.459, 0.722); force (-0.0002, -0.0011, -0.0013)
C4: at (0.616, -2.300, -1.130); force (0.0014, -0.0009, 0.0007)
C5: at (-1.160, -0.119, -0.732); force (0.0059, -0.0015, 0.0072)
C6: at (-1.260, 1.306, 1.349); force (0.0511, -0.0158, 0.0561)
B7: at (-3.178, 3.508, 1.642); force (0.0012, 0.0020, 0.0051)
O8: at (-3.149, 4.840, 3.853); force (0.0000, 0.0000, -0.0004)
O9: at (-4.790, 4.003, -0.322); force (0.0015, -0.0018, -0.0003)
C10: at (-0.847, -4.749, -0.980); force (0.0002, 0.0000, 0.0009)
F11: at (0.607, -6.730, -1.859); force (0.0001, -0.0001, -0.0002)
H12: at (6.690, 1.909, -1.238); force (0.0001, 0.0001, -0.0001)
H13: at (3.520, 1.440, -2.638); force (0.0001, 0.0001, 0.0002)
H14: at (5.991, -1.389, 1.832); force (0.0001, 0.0000, 0.0001)
H15: at (1.483, -2.178, -3.004); force (0.0000, 0.0002, -0.0001)
H16: at (-2.464, 0.239, -2.275); force (-0.0008, 0.0012, 0.0005)
H17: at (0.474, 0.797, 3.306); force (-0.0598, 0.0172, -0.0674)
H18: at (-4.339, 6.198, 3.960); force (-0.0004, 0.0001, 0.0000)
H19: at (-5.939, 5.372, -0.054); force (-0.0003, 0.0005, 0.0003)
H20: at (-1.351, -5.132, 0.980); force (0.0000, 0.0001, -0.0004)
H21: at (-2.545, -4.641, -2.137); force (-0.0003, 0.0001, -0.0003)

# O=C(CO)[C@H](O)Br

O1: at (1.698, -1.991, 2.421); force (0.0003, 0.0002, 0.0004)
C2: at (0.822, -0.685, 0.763); force (-0.0009, -0.0022, -0.0017)
C3: at (1.531, -1.027, -1.988); force (-0.0136, -0.0400, -0.0135)
O4: at (0.572, 0.856, -3.598); force (0.0010, -0.0026, 0.0010)
C5: at (-1.082, 1.335, 1.494); force (-0.0001, 0.0002, -0.0003)
O6: at (-1.175, 1.691, 4.016); force (0.0000, 0.0001, 0.0000)
Br7: at (-4.319, -0.142, 0.110); force (0.0001, 0.0001, 0.0000)
H8: at (0.906, -3.121, -2.606); force (0.0143, 0.0460, 0.0144)
H9: at (3.584, -0.937, -2.087); force (-0.0007, -0.0017, -0.0008)
H10: at (-1.205, 0.559, -3.826); force (-0.0003, 0.0001, 0.0002)
H11: at (-0.915, 3.098, 0.468); force (-0.0001, -0.0002, 0.0002)
H12: at (-0.471, 0.176, 4.776); force (0.0000, -0.0001, 0.0000)

# CN(C)CCCCl

C1: at (-0.436, -3.732, -1.584); force (0.0247, -0.0307, 0.0369)
N2: at (0.331, -1.162, -1.002); force (0.0000, -0.0110, 0.0016)
C3: at (3.048, -0.917, -1.273); force (0.0013, 0.0007, -0.0011)
C4: at (-0.500, -0.469, 1.526); force (-0.0018, 0.0013, 0.0008)
C5: at (-0.370, 2.364, 2.002); force (-0.0003, -0.0004, -0.0002)
C6: at (-1.891, 3.885, 0.117); force (-0.0003, 0.0005, 0.0000)
Cl7: at (-5.207, 3.260, 0.416); force (0.0002, -0.0001, 0.0000)
H8: at (0.134, -4.202, -3.503); force (0.0027, -0.0028, 0.0024)
H9: at (-2.482, -3.888, -1.455); force (0.0016, -0.0025, 0.0034)
H10: at (0.585, -5.402, -0.033); force (-0.0283, 0.0457, -0.0430)
H11: at (3.633, 1.034, -0.996); force (-0.0001, 0.0002, 0.0000)
H12: at (3.599, -1.476, -3.175); force (-0.0001, 0.0000, 0.0003)
H13: at (4.082, -2.109, 0.085); force (-0.0010, -0.0002, 0.0000)
H14: at (-2.460, -1.074, 1.729); force (0.0006, -0.0001, -0.0001)
H15: at (0.608, -1.466, 2.980); force (0.0003, -0.0005, -0.0007)
H16: at (-1.041, 2.756, 3.911); force (0.0001, -0.0001, -0.0001)
H17: at (1.581, 3.027, 1.906); force (0.0004, 0.0002, 0.0000)
H18: at (-1.387, 3.387, -1.808); force (0.0000, 0.0001, 0.0000)
H19: at (-1.664, 5.902, 0.412); force (0.0000, -0.0002, -0.0001)